**Heats of reaction, calculated (isolated molecules, 298.15 K, ±0.8 kcal/mol)**

{"reaction": "O=C(O)c1ccccc1C(=O)O + chlorine, ClCl -> O=C(O)c1cccc(Cl)c1C(=O)O + hydrogen chloride, Cl", "type": "chlorination of the aromatic ring", "reaction_enthalpy_kcal_per_mol": -27.1}
{"reaction": "O=C(O)c1ccccc1C(=O)O + nitric acid, O[N+](=O)[O-] -> O=C(O)c1ccc([N+](=O)[O-])cc1C(=O)O + water, O", "type": "nitration of the aromatic ring with nitric acid", "reaction_enthalpy_kcal_per_mol": -28.1}